**Effects of one substituent, computed (isolated molecules, 298.15 K, ±0.02 eV)**

Bond dissociation enthalpy:

substituent: molecule; product; bond dissociation enthalpy (eV)
mercapto: SC1CCN(C2CC2)C1; SC1[CH]CN(C2CC2)C1 + [H]; 4.167
bromo: BrC1CCN(C2CC2)C1; BrC1[CH]CN(C2CC2)C1 + [H]; 4.194
methylthio: CSC1CCN(C2CC2)C1; CSC1[CH]CN(C2CC2)C1 + [H]; 4.198
methylsulfonyl: CS(=O)(=O)C1CCN(C2CC2)C1; CS(=O)(=O)C1[CH]CN(C2CC2)C1 + [H]; 4.200
tert-butyl: CC(C)(C)C1CCN(C2CC2)C1; CC(C)(C)C1[CH]CN(C2CC2)C1 + [H]; 4.228
H: C1CCN(C2CC2)C1; [CH]1CCN(C2CC2)C1 + [H]; 4.230
carbamoyl: NC(=O)C1CCN(C2CC2)C1; NC(=O)C1[CH]CN(C2CC2)C1 + [H]; 4.231
methyl: CC1CCN(C2CC2)C1; CC1[CH]CN(C2CC2)C1 + [H]; 4.235
ethyl: CCC1CCN(C2CC2)C1; CCC1[CH]CN(C2CC2)C1 + [H]; 4.236
vinyl: C=CC1CCN(C2CC2)C1; C=CC1[CH]CN(C2CC2)C1 + [H]; 4.237
chloro: ClC1CCN(C2CC2)C1; ClC1[CH]CN(C2CC2)C1 + [H]; 4.238
formyl: O=CC1CCN(C2CC2)C1; O=CC1[CH]CN(C2CC2)C1 + [H]; 4.238
benzyl: c1ccc(CC2CCN(C3CC3)C2)cc1; [CH]1CN(C2CC2)CC1Cc1ccccc1 + [H]; 4.239
cyclopropyl: C1CC1C1CCN(C2CC2)C1; [CH]1CN(C2CC2)CC1C1CC1 + [H]; 4.239
isopropyl: CC(C)C1CCN(C2CC2)C1; CC(C)C1[CH]CN(C2CC2)C1 + [H]; 4.240
aminomethyl: NCC1CCN(C2CC2)C1; NCC1[CH]CN(C2CC2)C1 + [H]; 4.245
phenyl: c1ccc(C2CCN(C3CC3)C2)cc1; [CH]1CN(C2CC2)CC1c1ccccc1 + [H]; 4.253
acetyl: CC(=O)C1CCN(C2CC2)C1; CC(=O)C1[CH]CN(C2CC2)C1 + [H]; 4.253
hydroxymethyl: OCC1CCN(C2CC2)C1; OCC1[CH]CN(C2CC2)C1 + [H]; 4.262
hydroxy: OC1CCN(C2CC2)C1; OC1[CH]CN(C2CC2)C1 + [H]; 4.269
amino: NC1CCN(C2CC2)C1; NC1[CH]CN(C2CC2)C1 + [H]; 4.273
ethynyl: C#CC1CCN(C2CC2)C1; C#CC1[CH]CN(C2CC2)C1 + [H]; 4.275
acetamido: CC(=O)NC1CCN(C2CC2)C1; CC(=O)NC1[CH]CN(C2CC2)C1 + [H]; 4.277
methoxycarbonyl: COC(=O)C1CCN(C2CC2)C1; COC(=O)C1[CH]CN(C2CC2)C1 + [H]; 4.278
carboxy: O=C(O)C1CCN(C2CC2)C1; O=C(O)C1[CH]CN(C2CC2)C1 + [H]; 4.279
cyano: N#CC1CCN(C2CC2)C1; N#CC1[CH]CN(C2CC2)C1 + [H]; 4.288
dimethylamino: CN(C)C1CCN(C2CC2)C1; CN(C)C1[CH]CN(C2CC2)C1 + [H]; 4.292
trifluoromethyl: FC(F)(F)C1CCN(C2CC2)C1; FC(F)(F)C1[CH]CN(C2CC2)C1 + [H]; 4.292
acetoxy: CC(=O)OC1CCN(C2CC2)C1; CC(=O)OC1[CH]CN(C2CC2)C1 + [H]; 4.296
methoxy: COC1CCN(C2CC2)C1; COC1[CH]CN(C2CC2)C1 + [H]; 4.300
fluoro: FC1CCN(C2CC2)C1; FC1[CH]CN(C2CC2)C1 + [H]; 4.304
nitro: O=[N+]([O-])C1CCN(C2CC2)C1; O=[N+]([O-])C1[CH]CN(C2CC2)C1 + [H]; 4.312

dimethylamino: CN(C)CCCCCBr; CN(C)CCC[CH]CBr + [H]; 4.132
benzyl: BrCCCCCCc1ccccc1; BrC[CH]CCCCc1ccccc1 + [H]; 4.143
vinyl: C=CCCCCCBr; C=CCCC[CH]CBr + [H]; 4.144
acetamido: CC(=O)NCCCCCBr; CC(=O)NCCC[CH]CBr + [H]; 4.146
methoxy: COCCCCCBr; COCCC[CH]CBr + [H]; 4.147
cyclopropyl: BrCCCCCC1CC1; BrC[CH]CCCC1CC1 + [H]; 4.148
phenyl: BrCCCCCc1ccccc1; BrC[CH]CCCc1ccccc1 + [H]; 4.148
methylsulfonyl: CS(=O)(=O)CCCCCBr; CS(=O)(=O)CCC[CH]CBr + [H]; 4.149
chloro: ClCCCCCBr; ClCCC[CH]CBr + [H]; 4.151
tert-butyl: CC(C)(C)CCCCCBr; CC(C)(C)CCC[CH]CBr + [H]; 4.154
ethynyl: C#CCCCCCBr; C#CCCC[CH]CBr + [H]; 4.156
H: CCCCCBr; CCC[CH]CBr + [H]; 4.157
hydroxymethyl: OCCCCCCBr; OCCCC[CH]CBr + [H]; 4.157
methylthio: CSCCCCCBr; CSCCC[CH]CBr + [H]; 4.158
hydroxy: OCCCCCBr; OCCC[CH]CBr + [H]; 4.158
isopropyl: CC(C)CCCCCBr; CC(C)CCC[CH]CBr + [H]; 4.160
methyl: CCCCCCBr; CCCC[CH]CBr + [H]; 4.160
fluoro: FCCCCCBr; FCCC[CH]CBr + [H]; 4.161
methoxycarbonyl: COC(=O)CCCCCBr; COC(=O)CCC[CH]CBr + [H]; 4.163
formyl: O=CCCCCCBr; O=CCCC[CH]CBr + [H]; 4.163
nitro: O=[N+]([O-])CCCCCBr; O=[N+]([O-])CCC[CH]CBr + [H]; 4.164
acetyl: CC(=O)CCCCCBr; CC(=O)CCC[CH]CBr + [H]; 4.165
amino: NCCCCCBr; NCCC[CH]CBr + [H]; 4.167
carbamoyl: NC(=O)CCCCCBr; NC(=O)CCC[CH]CBr + [H]; 4.167
mercapto: SCCCCCBr; SCCC[CH]CBr + [H]; 4.168
aminomethyl: NCCCCCCBr; NCCCC[CH]CBr + [H]; 4.169
carboxy: O=C(O)CCCCCBr; O=C(O)CCC[CH]CBr + [H]; 4.170
trifluoromethyl: FC(F)(F)CCCCCBr; FC(F)(F)CCC[CH]CBr + [H]; 4.175
bromo: BrCCCCCBr; BrC[CH]CCCBr + [H]; 4.178
acetoxy: CC(=O)OCCCCCBr; CC(=O)OCCC[CH]CBr + [H]; 4.182
ethyl: CCCCCCCBr; CCCCC[CH]CBr + [H]; 4.185
cyano: N#CCCCCCBr; N#CCCC[CH]CBr + [H]; 4.195

Deprotonation enthalpy:

substituent: molecule; product; deprotonation enthalpy (eV)
carboxy: O=C(O)CNC(=O)c1cccc(S)c1; O=C(O)C[N-]C(=O)c1cccc(S)c1; 14.367
methylsulfonyl: CS(=O)(=O)CNC(=O)c1cccc(S)c1; CS(=O)(=O)C[N-]C(=O)c1cccc(S)c1; 14.475
cyano: N#CCNC(=O)c1cccc(S)c1; N#CC[N-]C(=O)c1cccc(S)c1; 14.504
nitro: O=C(NC[N+](=O)[O-])c1cccc(S)c1; O=C([N-]C[N+](=O)[O-])c1cccc(S)c1; 14.553
carbamoyl: NC(=O)CNC(=O)c1cccc(S)c1; NC(=O)C[N-]C(=O)c1cccc(S)c1; 14.668
trifluoromethyl: O=C(NCC(F)(F)F)c1cccc(S)c1; O=C([N-]CC(F)(F)F)c1cccc(S)c1; 14.675
chloro: O=C(NCCl)c1cccc(S)c1; O=C([N-]CCl)c1cccc(S)c1; 14.715
fluoro: O=C(NCF)c1cccc(S)c1; O=C([N-]CF)c1cccc(S)c1; 14.769
hydroxymethyl: O=C(NCCO)c1cccc(S)c1; O=C([N-]CCO)c1cccc(S)c1; 14.798
mercapto: O=C(NCS)c1cccc(S)c1; O=C([N-]CS)c1cccc(S)c1; 14.828
formyl: O=CCNC(=O)c1cccc(S)c1; O=CC[N-]C(=O)c1cccc(S)c1; 14.845
acetamido: CC(=O)NCNC(=O)c1cccc(S)c1; CC(=O)NC[N-]C(=O)c1cccc(S)c1; 14.855
acetyl: CC(=O)CNC(=O)c1cccc(S)c1; CC(=O)C[N-]C(=O)c1cccc(S)c1; 14.868
hydroxy: O=C(NCO)c1cccc(S)c1; O=C([N-]CO)c1cccc(S)c1; 14.903
methylthio: CSCNC(=O)c1cccc(S)c1; CSC[N-]C(=O)c1cccc(S)c1; 14.913
ethynyl: C#CCNC(=O)c1cccc(S)c1; C#CC[N-]C(=O)c1cccc(S)c1; 14.933
acetoxy: CC(=O)OCNC(=O)c1cccc(S)c1; CC(=O)OC[N-]C(=O)c1cccc(S)c1; 14.968
phenyl: O=C(NCc1ccccc1)c1cccc(S)c1; O=C([N-]Cc1ccccc1)c1cccc(S)c1; 15.001
methoxycarbonyl: COC(=O)CNC(=O)c1cccc(S)c1; COC(=O)C[N-]C(=O)c1cccc(S)c1; 15.020
methoxy: COCNC(=O)c1cccc(S)c1; COC[N-]C(=O)c1cccc(S)c1; 15.021
amino: NCNC(=O)c1cccc(S)c1; NC[N-]C(=O)c1cccc(S)c1; 15.047
aminomethyl: NCCNC(=O)c1cccc(S)c1; NCC[N-]C(=O)c1cccc(S)c1; 15.058
dimethylamino: CN(C)CNC(=O)c1cccc(S)c1; CN(C)C[N-]C(=O)c1cccc(S)c1; 15.063
benzyl: O=C(NCCc1ccccc1)c1cccc(S)c1; O=C([N-]CCc1ccccc1)c1cccc(S)c1; 15.070
vinyl: C=CCNC(=O)c1cccc(S)c1; C=CC[N-]C(=O)c1cccc(S)c1; 15.075
tert-butyl: CC(C)(C)CNC(=O)c1cccc(S)c1; CC(C)(C)C[N-]C(=O)c1cccc(S)c1; 15.119
cyclopropyl: O=C(NCC1CC1)c1cccc(S)c1; O=C([N-]CC1CC1)c1cccc(S)c1; 15.131
isopropyl: CC(C)CNC(=O)c1cccc(S)c1; CC(C)C[N-]C(=O)c1cccc(S)c1; 15.141
methyl: CCNC(=O)c1cccc(S)c1; CC[N-]C(=O)c1cccc(S)c1; 15.173
ethyl: CCCNC(=O)c1cccc(S)c1; CCC[N-]C(=O)c1cccc(S)c1; 15.173
H: CNC(=O)c1cccc(S)c1; C[N-]C(=O)c1cccc(S)c1; 15.202